Tautomeric equilibria (calculated, gas phase, 298.15 K, ±0.5 kcal/mol)

| tautomer A | tautomer B | ΔH (A to B) (kcal/mol) | ΔG (A to B) (kcal/mol) | B at equilibrium (%) |
| --- | --- | --- | --- | --- |
| [O-][NH+](O)C1=CC(S)CO1 | O=[N+]([O-])C1CC(S)CO1 | -36.1 | -35.8 | >99 |
| [O-][N+](O)=C1CC(S)CO1 | O=[N+]([O-])C1CC(S)CO1 | -14.8 | -14.8 | >99 |
| OCCN=C(O)OCO | O=C(NCCO)OCO | -18.5 | -18.9 | >99 |
| CN(C)CSCC(=N)O | CN(C)CSCC(N)=O | -13.4 | -13.9 | >99 |
| CN(C)CSC=C(N)O | CN(C)CSCC(N)=O | -15.7 | -16.3 | >99 |
| COC(=O)C1C=NC(C(C)=O)=N1 | COC(=O)c1c[nH]c(C(C)=O)n1 | -28.8 | -28.6 | >99 |
| COC(=O)c1cnc(C(C)=O)[nH]1 | COC(=O)c1c[nH]c(C(C)=O)n1 | 1.4 | 1.5 | 8 |
| COC(=O)C1=NC(=C(C)O)N=C1 | COC(=O)c1c[nH]c(C(C)=O)n1 | -16.5 | -17.1 | >99 |
| C=C(O)C1=NC(=C(O)OC)C=N1 | COC(=O)c1c[nH]c(C(C)=O)n1 | -34.8 | -36.0 | >99 |
| C=C(O)OCCCCCC(C)C | CC(=O)OCCCCCC(C)C | -26.1 | -26.9 | >99 |
| C#CC1CCCC(=C(O)O)C1 | C#CC1CCCC(C(=O)O)C1 | -25.4 | -24.6 | >99 |
| C=C(O)NC1CCN(SC)C1 | CSN1CCC(NC(C)=O)C1 | -25.7 | -26.4 | >99 |
| CSN1CCC(N=C(C)O)C1 | CSN1CCC(NC(C)=O)C1 | -10.9 | -12.6 | >99 |
| COC(=O)c1cccc(NC(O)=CCN)c1 | COC(=O)c1cccc(NC(=O)CCN)c1 | -25.5 | -25.3 | >99 |
| COC(=O)c1cccc(N=C(O)CCN)c1 | COC(=O)c1cccc(NC(=O)CCN)c1 | -12.3 | -12.5 | >99 |